Calculated bonds broken and formed (gas phase, 298.15 K, bond dissociation enthalpies in kcal/mol, ±0.5 kcal/mol)

C#CCC1COC(=O)C1CCl + O (water) → C#CCC1COC(=O)C1O + CCl (chloromethane)
Broken: C-C in C#CCC1COC(=O)C1CCl 84.5, O-H in O (water) 118.6
Formed: C-O in C#CCC1COC(=O)C1O 91.4, C-H in CCl (chloromethane) 99.1
ΔH = 203.1 - 190.5 = 12.6 kcal/mol